Deprotonation enthalpies (calculated, isolated molecules, 298.15 K, from a machine-learned potential, ±0.5 kcal/mol):

**C=CS(=O)(=O)CCc1ccc([N+](=O)[O-])cc1**

| ion formed | atom | deprotonation enthalpy (kcal/mol) |
| --- | --- | --- |
| C=CS(=O)(=O)[CH-]Cc1ccc([N+](=O)[O-])cc1 | C | 352.3 |

**C=C(C)CCS(C)=O**

| ion formed | atom | deprotonation enthalpy (kcal/mol) |
| --- | --- | --- |
| C=C(C)C[CH-]S(C)=O | C | 373.3 |
| C=C(C)CCS([CH2-])=O | C | 373.4 |

**CC(=O)NCCS(C)=O**

| ion formed | atom | deprotonation enthalpy (kcal/mol) |
| --- | --- | --- |
| CC(=O)[N-]CCS(C)=O | N | 350.5 |
| [CH2-]S(=O)CCNC(C)=O | C | 362.8 |
| CC(=O)NC[CH-]S(C)=O | C | 363.5 |
| [CH2-]C(=O)NCCS(C)=O | C | 368.5 |

**COc1ccc(CCS(C)=O)cc1**

| ion formed | atom | deprotonation enthalpy (kcal/mol) |
| --- | --- | --- |
| [CH2-]S(=O)CCc1ccc(OC)cc1 | C | 372.1 |
| COc1ccc(C[CH-]S(C)=O)cc1 | C | 374.4 |

**CS(=O)CCC(F)F**

| ion formed | atom | deprotonation enthalpy (kcal/mol) |
| --- | --- | --- |
| CS(=O)[CH-]CC(F)F | C | 366.5 |
| [CH2-]S(=O)CCC(F)F | C | 366.9 |

**CS(=O)CCC1CCC1**

| ion formed | atom | deprotonation enthalpy (kcal/mol) |
| --- | --- | --- |
| [CH2-]S(=O)CCC1CCC1 | C | 373.8 |
| CS(=O)[CH-]CC1CCC1 | C | 376.0 |

**CS(=O)CCC1CO1**

| ion formed | atom | deprotonation enthalpy (kcal/mol) |
| --- | --- | --- |
| [CH2-]S(=O)CCC1CO1 | C | 370.0 |
| CS(=O)[CH-]CC1CO1 | C | 371.3 |

**CS(=O)CCOC(F)(F)F**

| ion formed | atom | deprotonation enthalpy (kcal/mol) |
| --- | --- | --- |
| [CH2-]S(=O)CCOC(F)(F)F | C | 365.5 |